# Acidities (calculated, gas phase, 298.15 K, ±0.5 kcal/mol)

## CCCC(=O)C=CCNC(C)=O

ion formed,atom,deprotonation enthalpy (kcal/mol)
CC[CH-]C(=O)C=CCNC(C)=O,C,345.8
CCCC(=O)C=CC[N-]C(C)=O,N,349.9
[CH2-]C(=O)NCC=CC(=O)CCC,C,368.3

## CCCC(=O)C=CCS

ion formed,atom,deprotonation enthalpy (kcal/mol)
CCCC(=O)C=CC[S-],S,342.1